Conformers of O=S(=O)(Nc1ccncn1)c1ncc(Cl)cn1, calculated (isolated molecules, atoms numbered as in the SMILES, hydrogens last, machine-learned potential, ±0.1 kcal/mol)

conformer  shape                                                    energy above the lowest (kcal/mol)
1          O1-S2-N4-C5 54°; S2-N4-C5-C6 -28°; O1-S2-C11-N12 24°     0.00
2          O1-S2-N4-C5 -175°; S2-N4-C5-C6 -27°; O1-S2-C11-N12 -89°  0.01
3          O1-S2-N4-C5 53°; S2-N4-C5-C6 -27°; O1-S2-C11-N12 50°     0.04